Computed effects of one substituent (gas phase, 298.15 K, ±0.02 eV)

Bond dissociation enthalpy

| substituent | molecule | product | bond dissociation enthalpy (eV) |
| --- | --- | --- | --- |
| methyl | Cc1ccn[nH]1 | CC1=CC=N[N]1 + [H] | 4.558 |
| 4-cyanophenyl | N#Cc1ccc(-c2ccn[nH]2)cc1 | N#Cc1ccc(C2=CC=N[N]2)cc1 + [H] | 4.393 |
| isopropenyl | C=C(C)c1ccn[nH]1 | C=C(C)C1=CC=N[N]1 + [H] | 4.341 |
| isopropyl | CC(C)c1ccn[nH]1 | CC(C)C1=CC=N[N]1 + [H] | 4.573 |
| 2-furyl | c1coc(-c2ccn[nH]2)c1 | C1=N[N]C(c2ccco2)=C1 + [H] | 4.250 |

Hydrogenation of the C=O bond with [H][H]

| substituent | molecule | product | reaction enthalpy (eV) |
| --- | --- | --- | --- |
| methylsulfinyl | CS(=O)C(=O)CCC=O | CS(=O)C(=O)CCCO | -0.854 |
| dimethylamino | CN(C)C(=O)CCC=O | CN(C)C(=O)CCCO | -0.753 |
| methoxy | COC(=O)CCC=O | COC(=O)CCCO | -0.732 |
| hydroxy | O=CCCC(=O)O | O=C(O)CCCO | -0.734 |
| fluoro | O=CCCC(=O)F | O=C(F)CCCO | -0.747 |

Proton affinity

| substituent | molecule | product | proton affinity (eV) |
| --- | --- | --- | --- |
| cyano | C=CC1CCN(C#N)C(=O)C1 | C=CC1CCN(C#N)C(=[OH+])C1 | 8.681 |
| dimethylamino | C=CC1CCN(N(C)C)C(=O)C1 | C=CC1CCN(N(C)C)C(=[OH+])C1 | 9.883 |
| amino | C=CC1CCN(N)C(=O)C1 | C=CC1CCN(N)C(=[OH+])C1 | 9.645 |
| benzyl | C=CC1CCN(Cc2ccccc2)C(=O)C1 | C=CC1CCN(Cc2ccccc2)C(=[OH+])C1 | 9.721 |
| methyl | C=CC1CCN(C)C(=O)C1 | C=CC1CCN(C)C(=[OH+])C1 | 9.644 |